**Bonds broken and formed (calculated, isolated molecules, 298.15 K, bond dissociation enthalpies in kJ/mol, from a machine-learned potential, ±3 kJ/mol)**

COC(=O)c1ccc2c(N(C)C)c[nH]c2c1 + ClCl (chlorine) -> COC(=O)Cl + CN(C)c1c[nH]c2cc(Cl)ccc12; broken C-C in COC(=O)c1ccc2c(N(C)C)c[nH]c2c1 457, Cl-Cl in ClCl (chlorine) 242; formed C-Cl in COC(=O)Cl 360, C-Cl in CN(C)c1c[nH]c2cc(Cl)ccc12 407; ΔH 699 - 767 = -68 kJ/mol

COC(=O)c1ccc2c(OC(C)=O)c[nH]c2c1 + ClCl (chlorine) -> COC(=O)Cl + CC(=O)Oc1c[nH]c2cc(Cl)ccc12; broken C-C in COC(=O)c1ccc2c(OC(C)=O)c[nH]c2c1 456, Cl-Cl in ClCl (chlorine) 242; formed C-Cl in COC(=O)Cl 360, C-Cl in CC(=O)Oc1c[nH]c2cc(Cl)ccc12 407; ΔH 698 - 767 = -69 kJ/mol